Bonds broken and formed (calculated, isolated molecules, 298.15 K, bond dissociation enthalpies in kcal/mol, ±0.5 kcal/mol):

COCC(C)=C=O + bromine (BrBr) -> COCC(Br)=C=O + bromomethane (CBr)
Broken: C-C in COCC(C)=C=O 91.1, Br-Br in bromine (BrBr) 46.0
Formed: C-Br in COCC(Br)=C=O 65.7, C-Br in bromomethane (CBr) 70.2
ΔH = 137.1 - 135.9 = 1.2 kcal/mol